Conformers of CO/C(CC(C)=O)=N/CS(C)(=O)=O, calculated (isolated molecules, atoms numbered as in the SMILES, hydrogens last, ±0.4 kJ/mol)

conformer,shape,energy above the lowest (kJ/mol)
1,C1-O2-C3-C4 174°; O2-C3-C4-C5 -80°; C3-C4-C5-C6 -174°; C3-N8-C9-S10 -79°; N8-C9-S10-C11 -35°,0.0
2,C1-O2-C3-C4 178°; O2-C3-C4-C5 -101°; C3-C4-C5-C6 168°; C3-N8-C9-S10 92°; N8-C9-S10-C11 56°,0.4
3,C1-O2-C3-C4 -178°; O2-C3-C4-C5 -40°; C3-C4-C5-C6 -59°; C3-N8-C9-S10 -92°; N8-C9-S10-C11 -58°,4.0
4,C1-O2-C3-C4 177°; O2-C3-C4-C5 -97°; C3-C4-C5-C6 163°; C3-N8-C9-S10 -142°; N8-C9-S10-C11 56°,9.9